Bond strengths (calculated, isolated molecules, 298.15 K, ±2 kJ/mol)

NCCNC(=O)C(N)S:

| bond | radicals formed | bond dissociation enthalpy (kJ/mol) |
| --- | --- | --- |
| C-N | [NH2] (amino radical) + [CH2]CNC(=O)C(N)S | 366.3 |
| C-C | [CH2]N + [CH2]NC(=O)C(N)S | 322.5 |
| C-N | [CH2]CN + [NH]C(=O)C(N)S | 421.2 |
| C-N | [NH]CCN + NC(S)[C]=O | 418.0 |
| C-C | NCCN[C]=O + N[CH]S | 329.1 |
| C-N | NCCNC(=O)[CH]S + [NH2] (amino radical) | 307.5 |
| C-S | N[CH]C(=O)NCCN + [SH] (sulfanyl radical) | 246.1 |
| N-H | [NH]CCNC(=O)C(N)S + [H] (hydrogen atom) | 424.2 |
| C-H | N[CH]CNC(=O)C(N)S + [H] (hydrogen atom) | 380.8 |
| C-H | NC[CH]NC(=O)C(N)S + [H] (hydrogen atom) | 385.7 |
| N-H | NCC[N]C(=O)C(N)S + [H] (hydrogen atom) | 457.5 |
| C-H | NCCNC(=O)[C](N)S + [H] (hydrogen atom) | 339.4 |
| N-H | [NH]C(S)C(=O)NCCN + [H] (hydrogen atom) | 425.7 |
| S-H | NCCNC(=O)C(N)[S] + [H] (hydrogen atom) | 370.6 |

NC(=O)N1CCC(N)CC1=O:

| bond | radicals formed | bond dissociation enthalpy (kJ/mol) |
| --- | --- | --- |
| C-N | [NH2] (amino radical) + NC1CCN([C]=O)C(=O)C1 | 432.7 |
| C-N | N[C]=O + NC1CC[N]C(=O)C1 | 417.5 |
| C-N | NC(=O)N1CC[CH]CC1=O + [NH2] (amino radical) | 355.0 |
| N-H | [NH]C(=O)N1CCC(N)CC1=O + [H] (hydrogen atom) | 474.7 |
| C-H | NC(=O)N1[CH]CC(N)CC1=O + [H] (hydrogen atom) | 393.5 |
| C-H | NC(=O)N1C[CH]C(N)CC1=O + [H] (hydrogen atom) | 416.7 |
| C-H | N[C]1CCN(C(N)=O)C(=O)C1 + [H] (hydrogen atom) | 382.9 |
| N-H | [NH]C1CCN(C(N)=O)C(=O)C1 + [H] (hydrogen atom) | 424.4 |
| C-H | NC(=O)N1CCC(N)[CH]C1=O + [H] (hydrogen atom) | 390.6 |

CC(=O)COCN:

| bond | radicals formed | bond dissociation enthalpy (kJ/mol) |
| --- | --- | --- |
| C-C | [CH3] (methyl radical) + NCOC[C]=O | 353.4 |
| C-C | C[C]=O (acetyl radical) + [CH2]OCN | 328.4 |
| C-O | [CH2]C(C)=O + NC[O] | 326.5 |
| C-O | CC(=O)C[O] + [CH2]N | 347.7 |
| C-N | [CH2]OCC(C)=O + [NH2] (amino radical) | 370.1 |
| C-H | [CH2]C(=O)COCN + [H] (hydrogen atom) | 400.0 |
| C-H | CC(=O)[CH]OCN + [H] (hydrogen atom) | 343.1 |
| C-H | CC(=O)CO[CH]N + [H] (hydrogen atom) | 397.5 |
| N-H | CC(=O)COC[NH] + [H] (hydrogen atom) | 428.0 |

NCc1nc(CO)co1:

| bond | radicals formed | bond dissociation enthalpy (kJ/mol) |
| --- | --- | --- |
| C-N | [NH2] (amino radical) + [CH2]c1nc(CO)co1 | 307.7 |
| C-C | [CH2]N + OCc1co[c]n1 | 440.1 |
| C-C | NCc1n[c]co1 + [CH2]O | 448.7 |
| C-O | [CH2]c1coc(CN)n1 + [OH] (hydroxyl radical) | 344.4 |
| N-H | [NH]Cc1nc(CO)co1 + [H] (hydrogen atom) | 422.8 |
| C-H | N[CH]c1nc(CO)co1 + [H] (hydrogen atom) | 330.9 |
| C-H | NCc1nc([CH]O)co1 + [H] (hydrogen atom) | 347.0 |
| O-H | NCc1nc(C[O])co1 + [H] (hydrogen atom) | 443.0 |
| C-H | NCc1nc(CO)[c]o1 + [H] (hydrogen atom) | 508.0 |

C=CC(CC=O)CC1CC1:

| bond | radicals formed | bond dissociation enthalpy (kJ/mol) |
| --- | --- | --- |
| C-C | [CH]=C (vinyl radical) + O=CC[CH]CC1CC1 | 416.4 |
| C-C | C=C[CH]CC1CC1 + [CH2]C=O | 285.6 |
| C-C | [CH2]C(C=C)CC1CC1 + [CH]=O (formyl radical) | 352.5 |
| C-C | C=C[CH]CC=O + [CH2]C1CC1 | 301.1 |
| C-C | [CH2]C(C=C)CC=O + [CH]1CC1 | 417.3 |
| C-H | [CH]=CC(CC=O)CC1CC1 + [H] (hydrogen atom) | 464.8 |
| C-H | C=[C]C(CC=O)CC1CC1 + [H] (hydrogen atom) | 451.2 |
| C-H | C=C[C](CC=O)CC1CC1 + [H] (hydrogen atom) | 350.0 |
| C-H | C=CC([CH]C=O)CC1CC1 + [H] (hydrogen atom) | 380.1 |
| C-H | C=CC(C[C]=O)CC1CC1 + [H] (hydrogen atom) | 372.6 |
| C-H | C=CC([CH]C1CC1)CC=O + [H] (hydrogen atom) | 410.6 |
| C-H | C=CC(CC=O)C[C]1CC1 + [H] (hydrogen atom) | 445.9 |
| C-H | C=CC(CC=O)CC1[CH]C1 + [H] (hydrogen atom) | 455.7 |

CS(=O)(=O)CCCCCc1ccccc1:

| bond | radicals formed | bond dissociation enthalpy (kJ/mol) |
| --- | --- | --- |
| C-S | [CH3] (methyl radical) + O=[S](=O)CCCCCc1ccccc1 | 300.5 |
| C-S | C[S](=O)=O + [CH2]CCCCc1ccccc1 | 304.2 |
| C-C | [CH2]S(C)(=O)=O + [CH2]CCCc1ccccc1 | 388.7 |
| C-C | [CH2]CS(C)(=O)=O + [CH2]CCc1ccccc1 | 371.9 |
| C-C | [CH2]CCS(C)(=O)=O + [CH2]Cc1ccccc1 | 378.1 |
| C-C | [CH2]CCCS(C)(=O)=O + [CH2]c1ccccc1 (benzyl radical) | 325.8 |
| C-C | [CH2]CCCCS(C)(=O)=O + [c]1ccccc1 (phenyl radical) | 431.9 |
| C-H | [CH2]S(=O)(=O)CCCCCc1ccccc1 + [H] (hydrogen atom) | 437.6 |
| C-H | CS(=O)(=O)[CH]CCCCc1ccccc1 + [H] (hydrogen atom) | 420.5 |
| C-H | CS(=O)(=O)C[CH]CCCc1ccccc1 + [H] (hydrogen atom) | 407.4 |
| C-H | CS(=O)(=O)CC[CH]CCc1ccccc1 + [H] (hydrogen atom) | 406.8 |
| C-H | CS(=O)(=O)CCC[CH]Cc1ccccc1 + [H] (hydrogen atom) | 410.6 |
| C-H | CS(=O)(=O)CCCC[CH]c1ccccc1 + [H] (hydrogen atom) | 370.3 |
| C-H | CS(=O)(=O)CCCCCc1[c]cccc1 + [H] (hydrogen atom) | 470.5 |
| C-H | CS(=O)(=O)CCCCCc1c[c]ccc1 + [H] (hydrogen atom) | 471.2 |
| C-H | CS(=O)(=O)CCCCCc1cc[c]cc1 + [H] (hydrogen atom) | 472.5 |